## Calculated reaction enthalpies from bond strengths (gas phase, 298.15 K, bond dissociation enthalpies in kJ/mol, ±2 kJ/mol)

CN(C=CS(C)(=O)=O)CCO + OO -> CS(=O)(=O)O + CN(C=CO)CCO
Broken: S-C in CN(C=CS(C)(=O)=O)CCO 364.2, O-O in OO 209.5
Formed: S-O in CS(=O)(=O)O 378.3, C-O in CN(C=CO)CCO 453.3
ΔH = 573.7 - 831.6 = -257.9 kJ/mol

CC(=O)Nc1cccnc1C(C)=O + [H][H] -> CC(=O)c1ncccc1NC=O + C
Broken: C-C in CC(=O)Nc1cccnc1C(C)=O 373.7, H-H in [H][H] 435.4
Formed: C-H in CC(=O)c1ncccc1NC=O 396.9, C-H in C 438.0
ΔH = 809.1 - 834.9 = -25.8 kJ/mol

COCCN(C=O)CCCl + Cl -> COC(Cl)CN(C=O)CCCl + [H][H]
Broken: C-H in COCCN(C=O)CCCl 398.0, Cl-H in Cl 431.1
Formed: C-Cl in COC(Cl)CN(C=O)CCCl 352.3, H-H in [H][H] 435.4
ΔH = 829.1 - 787.7 = 41.4 kJ/mol